Electron affinities of radicals (computed, isolated molecules, 298.15 K, machine-learned potential, ±0.5 kcal/mol)

radical: anion | electron affinity (kcal/mol)
N#CC1CO[C](C(N)=O)C1: N#CC1CO[C-](C(N)=O)C1 | 33.9
CC(C)(C)[C]1CC(C(C)(C)C)CCC1=O: CC(C)(C)[C-]1CC(C(C)(C)C)CCC1=O | 38.8
O=C[C]1CCN(Cc2ccccc2)CC1: O=C[C-]1CCN(Cc2ccccc2)CC1 | 40.2
CC(C)(C)C1C[CH]C(=O)C(C(C)(C)C)C1: CC(C)(C)C1C[CH-]C(=O)C(C(C)(C)C)C1 | 40.8
N#C[C]1COC(C(N)=O)C1: N#C[C-]1COC(C(N)=O)C1 | 45.5
CS(=O)(=O)[C](F)Cl: CS(=O)(=O)[C-](F)Cl | 58.9
[CH2]S(=O)(=O)C(F)Cl: [CH2-]S(=O)(=O)C(F)Cl | 66.6
O=CC1=NC(Cc2ccccc2)=C[N]1: O=Cc1nc(Cc2ccccc2)c[n-]1 | 76.2
N#CC1COC(C([NH])=O)C1: N#CC1COC(C([NH-])=O)C1 | 80.9